Computed reaction enthalpies from bond strengths (gas phase, 298.15 K, bond dissociation enthalpies in kJ/mol, ±2 kJ/mol)

N#Cc1nc(Cl)cs1 + Br → N#Cc1nc(Br)cs1 + Cl
Broken: C-Cl in N#Cc1nc(Cl)cs1 403.5, Br-H in Br 364.7
Formed: C-Br in N#Cc1nc(Br)cs1 341.1, Cl-H in Cl 431.1
ΔH = 768.2 - 772.2 = -4.0 kJ/mol

CC(O)C(O)C(=O)O + S → CS + O=C(O)C(O)CO
Broken: C-C in CC(O)C(O)C(=O)O 367.2, S-H in S 380.5
Formed: C-S in CS 311.1, C-H in O=C(O)C(O)CO 400.8
ΔH = 747.7 - 711.9 = 35.8 kJ/mol